Calculated electron affinities of radicals (isolated molecules, 298.15 K, from a machine-learned potential, ±2 kJ/mol)

radical: anion, electron affinity (kJ/mol)
CC(=O)Oc1ccnc(C[NH])c1: CC(=O)Oc1ccnc(C[NH-])c1, 111
N[C](S)C(=O)OCCc1ccccc1: N[C-](S)C(=O)OCCc1ccccc1, 142
COCC[O]: COCC[O-], 189
[CH2]C(=O)Oc1ccnc(CN)c1: [CH2-]C(=O)Oc1ccnc(CN)c1, 245
NC([S])C(=O)OCCc1ccccc1: NC([S-])C(=O)OCCc1ccccc1, 268
C#CCNC(=O)CC(=O)O[O]: C#CCNC(=O)CC(=O)O[O-], 268
C#CCNC(=O)[CH]C(=O)OO: C#CCNC(=O)[CH-]C(=O)OO, 316
[C]#CCNC(=O)CC(=O)OO: [C-]#CCNC(=O)CC(=O)OO, 355
C#CC[N]C(=O)CC(=O)OO: C#CC[N-]C(=O)CC(=O)OO, 378